Torsional energies (computed, isolated molecules, the rest relaxed at each angle, atoms numbered as in the SMILES, hydrogens last, machine-learned potential, ±0.1 kcal/mol)

O=C/C=C/CCl

O1-C2-C3-C4 angle (degrees)	relative energy (kcal/mol)
0	2.0
15	2.1
30	2.7
45	3.8
60	5.2
75	6.7
90	7.5
105	6.9
120	5.0
135	3.0
150	1.3
165	0.3
180	0.0
195	0.3
210	1.3
225	3.0
240	5.0
255	6.9
270	7.5
285	6.7
300	5.2
315	3.8
330	2.7
345	2.1

COCC(C)C

O2-C3-C4-C5 angle (degrees)	relative energy (kcal/mol)
0	5.1
15	4.1
30	2.2
45	0.7
60	0.0
75	0.5
90	1.8
105	3.1
120	3.5
135	2.8
150	1.4
165	0.3
180	0.0
195	0.3
210	1.4
225	2.8
240	3.5
255	3.1
270	1.8
285	0.5
300	0.0
315	0.7
330	2.2
345	4.1